**Bond strengths of CC(=O)Nc1ccc2cccc(Cl)c2c1, computed (isolated molecules, 298.15 K, ±3 kJ/mol)**

bond: radicals formed; bond dissociation enthalpy (kJ/mol)
C-N: acetyl radical, C[C]=O + [NH]c1ccc2cccc(Cl)c2c1; 342.2
C-C: methyl radical, [CH3] + O=[C]Nc1ccc2cccc(Cl)c2c1; 368.5
N-H: CC(=O)[N]c1ccc2cccc(Cl)c2c1 + hydrogen atom, [H]; 398.8
C-Cl: CC(=O)Nc1ccc2ccc[c]c2c1 + chlorine atom, [Cl]; 407.7
C-H: [CH2]C(=O)Nc1ccc2cccc(Cl)c2c1 + hydrogen atom, [H]; 409.6
C-N: CC([NH])=O + Clc1cccc2cc[c]cc12; 460.9
C-H: CC(=O)Nc1c[c]c2cccc(Cl)c2c1 + hydrogen atom, [H]; 473.6
C-H: CC(=O)Nc1ccc2c[c]cc(Cl)c2c1 + hydrogen atom, [H]; 473.8
C-H: CC(=O)Nc1[c]cc2cccc(Cl)c2c1 + hydrogen atom, [H]; 473.9
C-H: CC(=O)Nc1ccc2[c]ccc(Cl)c2c1 + hydrogen atom, [H]; 475.7
C-H: CC(=O)Nc1[c]c2c(Cl)cccc2cc1 + hydrogen atom, [H]; 477.4
C-H: CC(=O)Nc1ccc2cc[c]c(Cl)c2c1 + hydrogen atom, [H]; 478.4